## Bond lengths and angles (computed, isolated molecules, atoms numbered as in the SMILES, hydrogens last)

### O=C(Nc1ncco1)[C@H]1CCN[C@@H]2CCCCSC[C@H]2CC1

| bond | length (Å) |
| --- | --- |
| O1=C2 | 1.211 |
| C2-N3 | 1.398 |
| N3-C4 | 1.370 |
| C4:N5 | 1.292 |
| N5:C6 | 1.397 |
| C6:C7 | 1.344 |
| C7:O8 | 1.379 |
| C2-C9 | 1.507 |
| C9-C10 | 1.527 |
| C10-C11 | 1.523 |
| C11-N12 | 1.468 |
| N12-C13 | 1.465 |
| C13-C14 | 1.544 |
| C14-C15 | 1.543 |
| C15-C16 | 1.527 |
| C16-C17 | 1.520 |
| C17-S18 | 1.810 |
| S18-C19 | 1.821 |
| C19-C20 | 1.537 |
| C20-C21 | 1.534 |
| C21-C22 | 1.535 |
| O8:C4 | 1.350 |
| C22-C9 | 1.552 |
| C20-C13 | 1.533 |

| angle | value (degrees) |
| --- | --- |
| O1-C2-N3 | 117.4 |
| O1-C2-C9 | 124.6 |
| N3-C2-C9 | 118.0 |
| C2-N3-C4 | 130.9 |
| N3-C4-N5 | 131.0 |
| N3-C4-O8 | 113.7 |
| N5-C4-O8 | 115.3 |
| C4-N5-C6 | 103.5 |
| N5-C6-C7 | 109.6 |
| C6-C7-O8 | 107.7 |
| C7-O8-C4 | 103.9 |
| C2-C9-C10 | 109.0 |
| C2-C9-C22 | 107.9 |
| C10-C9-C22 | 113.2 |

### O=C(Nc1ncco1)[C@H]1CCN[C@@H]2CCCCSC[C@@H]2CC1

| bond | length (Å) |
| --- | --- |
| O1=C2 | 1.212 |
| C2-N3 | 1.397 |
| N3-C4 | 1.370 |
| C4:N5 | 1.291 |
| N5:C6 | 1.397 |
| C6:C7 | 1.344 |
| C7:O8 | 1.379 |
| C2-C9 | 1.507 |
| C9-C10 | 1.539 |
| C10-C11 | 1.527 |
| C11-N12 | 1.457 |
| N12-C13 | 1.460 |
| C13-C14 | 1.540 |
| C14-C15 | 1.527 |
| C15-C16 | 1.529 |
| C16-C17 | 1.531 |
| C17-S18 | 1.817 |
| S18-C19 | 1.806 |
| C19-C20 | 1.527 |
| C20-C21 | 1.539 |
| C21-C22 | 1.539 |
| O8:C4 | 1.351 |
| C22-C9 | 1.534 |
| C20-C13 | 1.539 |

| angle | value (degrees) |
| --- | --- |
| O1-C2-N3 | 117.2 |
| O1-C2-C9 | 124.3 |
| N3-C2-C9 | 118.5 |
| C2-N3-C4 | 131.1 |
| N3-C4-N5 | 131.0 |
| N3-C4-O8 | 113.6 |
| N5-C4-O8 | 115.4 |
| C4-N5-C6 | 103.4 |
| N5-C6-C7 | 109.7 |
| C6-C7-O8 | 107.7 |
| C7-O8-C4 | 103.9 |
| C2-C9-C10 | 106.3 |
| C2-C9-C22 | 110.0 |
| C10-C9-C22 | 115.0 |

### O=C(Nc1ncco1)C1CCOCC1

| bond | length (Å) |
| --- | --- |
| O1=C2 | 1.211 |
| C2-N3 | 1.395 |
| N3-C4 | 1.370 |
| C4:N5 | 1.291 |
| N5:C6 | 1.397 |
| C6:C7 | 1.344 |
| C7:O8 | 1.379 |
| C2-C9 | 1.504 |
| C9-C10 | 1.523 |
| C10-C11 | 1.519 |
| C11-O12 | 1.416 |
| O12-C13 | 1.414 |
| C13-C14 | 1.519 |
| O8:C4 | 1.349 |
| C14-C9 | 1.535 |

| angle | value (degrees) |
| --- | --- |
| O1-C2-N3 | 117.7 |
| O1-C2-C9 | 124.0 |
| N3-C2-C9 | 118.2 |
| C2-N3-C4 | 130.8 |
| N3-C4-N5 | 130.8 |
| N3-C4-O8 | 113.7 |
| N5-C4-O8 | 115.5 |
| C4-N5-C6 | 103.4 |
| N5-C6-C7 | 109.6 |
| C6-C7-O8 | 107.7 |
| C7-O8-C4 | 103.8 |
| C2-C9-C10 | 111.3 |
| C2-C9-C14 | 109.7 |
| C10-C9-C14 | 109.1 |

### O=C(Nc1nccs1)c1ccns1

| bond | length (Å) |
| --- | --- |
| O1=C2 | 1.219 |
| C2-N3 | 1.363 |
| N3-C4 | 1.386 |
| C4:N5 | 1.301 |
| N5:C6 | 1.374 |
| C6:C7 | 1.359 |
| C7:S8 | 1.720 |
| C2-C9 | 1.477 |
| C9:C10 | 1.375 |
| C10:C11 | 1.413 |
| C11:N12 | 1.321 |
| N12:S13 | 1.637 |
| S8:C4 | 1.724 |
| S13:C9 | 1.704 |

| angle | value (degrees) |
| --- | --- |
| O1-C2-N3 | 122.4 |
| O1-C2-C9 | 121.8 |
| N3-C2-C9 | 115.8 |
| C2-N3-C4 | 124.5 |
| N3-C4-N5 | 119.9 |
| N3-C4-S8 | 123.7 |
| N5-C4-S8 | 116.4 |
| C4-N5-C6 | 109.4 |
| N5-C6-C7 | 115.6 |
| C6-C7-S8 | 110.4 |
| C7-S8-C4 | 88.1 |
| C2-C9-C10 | 131.8 |
| C2-C9-S13 | 119.3 |
| C10-C9-S13 | 108.9 |

### O=C(Nc1nccs1)c1nnc2ccncc2n1

| bond | length (Å) |
| --- | --- |
| O1=C2 | 1.212 |
| C2-N3 | 1.358 |
| N3-C4 | 1.384 |
| C4:N5 | 1.301 |
| N5:C6 | 1.373 |
| C6:C7 | 1.359 |
| C7:S8 | 1.719 |
| C2-C9 | 1.510 |
| C9:N10 | 1.367 |
| N10:N11 | 1.295 |
| N11:C12 | 1.363 |
| C12:C13 | 1.411 |
| C13:C14 | 1.368 |
| C14:N15 | 1.368 |
| N15:C16 | 1.308 |
| C16:C17 | 1.423 |
| C17:N18 | 1.349 |
| S8:C4 | 1.727 |
| N18:C9 | 1.310 |
| C17:C12 | 1.404 |

| angle | value (degrees) |
| --- | --- |
| O1-C2-N3 | 124.0 |
| O1-C2-C9 | 122.4 |
| N3-C2-C9 | 113.5 |
| C2-N3-C4 | 124.1 |
| N3-C4-N5 | 120.3 |
| N3-C4-S8 | 123.4 |
| N5-C4-S8 | 116.3 |
| C4-N5-C6 | 109.5 |
| N5-C6-C7 | 115.7 |
| C6-C7-S8 | 110.4 |
| C7-S8-C4 | 88.1 |
| C2-C9-N10 | 115.5 |
| C2-C9-N18 | 117.7 |
| N10-C9-N18 | 126.8 |

### O=C(Nc1ncn[nH]1)[C@H]1C[C@H]2OCSC[C@H]21

| bond | length (Å) |
| --- | --- |
| O1=C2 | 1.220 |
| C2-N3 | 1.368 |
| N3-C4 | 1.383 |
| C4:N5 | 1.315 |
| N5:C6 | 1.364 |
| C6:N7 | 1.317 |
| N7:N8 | 1.359 |
| C2-C9 | 1.502 |
| C9-C10 | 1.541 |
| C10-C11 | 1.539 |
| C11-O12 | 1.402 |
| O12-C13 | 1.405 |
| C13-S14 | 1.804 |
| S14-C15 | 1.808 |
| C15-C16 | 1.522 |
| N8:C4 | 1.338 |
| C16-C9 | 1.570 |
| C16-C11 | 1.552 |

| angle | value (degrees) |
| --- | --- |
| O1-C2-N3 | 121.7 |
| O1-C2-C9 | 123.5 |
| N3-C2-C9 | 114.8 |
| C2-N3-C4 | 124.5 |
| N3-C4-N5 | 123.8 |
| N3-C4-N8 | 124.8 |
| N5-C4-N8 | 111.4 |
| C4-N5-C6 | 101.7 |
| N5-C6-N7 | 115.5 |
| C6-N7-N8 | 102.1 |
| N7-N8-C4 | 109.4 |
| C2-C9-C10 | 117.4 |
| C2-C9-C16 | 117.3 |
| C10-C9-C16 | 88.5 |